Computed conformers of CCOc1ccccn1 (gas phase, atoms numbered as in the SMILES, hydrogens last, machine-learned potential, ±0.1 kcal/mol)

| conformer | shape | ΔE (kcal/mol) |
| --- | --- | --- |
| 1 | C1-C2-O3-C4 180°; C2-O3-C4-C5 179° | 0.00 |
| 2 | C1-C2-O3-C4 81°; C2-O3-C4-C5 -179° | 0.42 |
| 3 | C1-C2-O3-C4 180°; C2-O3-C4-C5 0° | 3.87 |